**Calculated conformers (gas phase, atoms numbered as in the SMILES, hydrogens last, machine-learned potential, ±0.1 kcal/mol)**

N#CC[C@H]1CC[C@H]1Cl:

conformer: shape, relative energy (kcal/mol)
1: C2-C3-C4-C5 72°, 0.00
2: C2-C3-C4-C5 67°, 0.83
3: C2-C3-C4-C5 -39°, 0.86
4: C2-C3-C4-C5 179°, 1.58
5: C2-C3-C4-C5 -30°, 2.83

16
N#CC[C@H]1CC[C@H]1Cl conformer 1, 0.00 kcal/mol
N 2.526 -2.082 -1.348
C 1.518 -1.518 -1.309
C 0.247 -0.799 -1.216
C -0.169 -0.633 0.240
C 0.704 0.400 0.997
C -0.347 1.488 0.665
C -1.344 0.348 0.435
Cl -2.540 0.521 -0.869
H -0.512 -1.345 -1.775
H 0.365 0.172 -1.699
H -0.292 -1.610 0.702
H 0.748 0.186 2.062
H 1.713 0.545 0.619
H -0.599 2.219 1.427
H -0.117 2.001 -0.266
H -1.901 0.109 1.335

16
N#CC[C@H]1CC[C@H]1Cl conformer 2, 0.83 kcal/mol
N 2.743 -2.339 0.065
C 2.280 -1.280 0.035
C 1.654 0.041 -0.015
C 0.199 -0.075 -0.431
C -0.813 -0.765 0.508
C -1.858 0.282 0.060
C -0.705 1.180 -0.422
Cl -0.234 2.370 0.824
H 2.211 0.666 -0.713
H 1.730 0.502 0.969
H 0.135 -0.515 -1.427
H -0.535 -0.628 1.552
H -1.028 -1.813 0.325
H -2.521 0.705 0.808
H -2.440 -0.068 -0.791
H -0.818 1.736 -1.346

16
N#CC[C@H]1CC[C@H]1Cl conformer 3, 0.86 kcal/mol
N 0.574 -2.736 -0.740
C 0.394 -1.660 -1.120
C 0.122 -0.302 -1.594
C -0.272 0.680 -0.495
C -1.206 0.106 0.602
C 0.020 -0.058 1.536
C 0.768 0.918 0.621
Cl 2.479 0.600 0.263
H -0.690 -0.367 -2.318
H 1.007 0.060 -2.117
H -0.611 1.593 -0.983
H -1.743 -0.805 0.347
H -1.911 0.851 0.962
H 0.438 -1.059 1.477
H -0.086 0.238 2.575
H 0.717 1.941 0.983

16
N#CC[C@H]1CC[C@H]1Cl conformer 4, 1.58 kcal/mol
N -3.540 -0.632 0.487
C -2.478 -0.684 0.033
C -1.126 -0.796 -0.516
C -0.049 -0.446 0.503
C 1.377 -0.581 -0.090
C 1.378 0.938 -0.376
C 0.248 1.066 0.650
Cl -1.041 2.236 0.310
H -1.054 -0.156 -1.396
H -0.986 -1.826 -0.845
H -0.241 -0.970 1.436
H 2.104 -0.859 0.668
H 1.481 -1.245 -0.946
H 2.286 1.503 -0.184
H 1.020 1.161 -1.379
H 0.621 1.291 1.645

N#CC[C@H]1CC[C@@H]1Cl:

1: C2-C3-C4-C5 -51°, 0.00
2: C2-C3-C4-C5 68°, 0.81
3: C2-C3-C4-C5 -175°, 2.01
4: C2-C3-C4-C5 -50°, 2.85
5: C2-C3-C4-C5 -167°, 3.46

16
N#CC[C@H]1CC[C@@H]1Cl conformer 1, 0.00 kcal/mol
N -1.724 1.539 -2.082
C -1.240 1.599 -1.034
C -0.605 1.617 0.283
C 0.088 0.298 0.591
C -0.660 -1.046 0.438
C 0.673 -1.672 -0.040
C 1.117 -0.251 -0.402
Cl 2.814 0.209 -0.160
H -1.369 1.831 1.031
H 0.117 2.434 0.307
H 0.545 0.357 1.579
H -1.392 -1.002 -0.368
H -1.122 -1.461 1.329
H 1.254 -2.053 0.797
H 0.647 -2.404 -0.841
H 0.859 0.003 -1.428

16
N#CC[C@H]1CC[C@@H]1Cl conformer 2, 0.81 kcal/mol
N 0.543 3.422 1.071
C 0.366 2.594 0.284
C 0.143 1.512 -0.675
C 0.405 0.156 -0.047
C -0.524 -0.381 1.066
C -0.342 -1.793 0.457
C 0.033 -1.092 -0.853
Cl 1.280 -1.813 -1.889
H 0.797 1.666 -1.535
H -0.888 1.574 -1.027
H 1.444 0.078 0.273
H -0.209 -0.225 2.093
H -1.543 -0.016 0.939
H 0.525 -2.294 0.882
H -1.190 -2.470 0.438
H -0.839 -0.917 -1.480

16
N#CC[C@H]1CC[C@@H]1Cl conformer 3, 2.01 kcal/mol
N 3.192 1.135 -1.318
C 2.053 0.937 -1.351
C 0.610 0.695 -1.379
C 0.032 0.459 0.005
C -1.463 0.084 0.119
C -1.087 -0.853 1.291
C 0.340 -0.858 0.733
Cl 1.691 -0.887 1.877
H 0.417 -0.168 -2.018
H 0.129 1.556 -1.843
H 0.261 1.295 0.666
H -2.164 0.889 0.320
H -1.797 -0.478 -0.753
H -1.119 -0.325 2.242
H -1.594 -1.809 1.381
H 0.499 -1.672 0.029

16
N#CC[C@H]1CC[C@@H]1Cl conformer 4, 2.85 kcal/mol
N -2.619 -0.774 0.953
C -2.001 -0.553 0.001
C -1.173 -0.263 -1.171
C 0.249 0.144 -0.792
C 0.357 1.254 0.284
C 0.812 0.195 1.315
C 0.951 -0.835 0.178
Cl 2.638 -1.161 -0.289
H -1.651 0.539 -1.733
H -1.158 -1.149 -1.806
H 0.808 0.326 -1.706
H -0.570 1.776 0.515
H 1.128 1.983 0.051
H 0.025 -0.088 2.010
H 1.726 0.406 1.862
H 0.478 -1.802 0.326